Deprotonation enthalpies, calculated (gas phase, 298.15 K, ±1.9 kJ/mol)

**CN(C)NC(=S)NCF**

| ion formed | atom | deprotonation enthalpy (kJ/mol) |
| --- | --- | --- |
| CN(C)NC(=S)[N-]CF | N | 1432 |
| CN(C)[N-]C(=S)NCF | N | 1435 |

**CN(C)NC(=S)NN**

| ion formed | atom | deprotonation enthalpy (kJ/mol) |
| --- | --- | --- |
| CN(C)NC(=S)[N-]N | N | 1441 |
| CN(C)[N-]C(=S)NN | N | 1444 |
| CN(C)NC(=S)N[NH-] | N | 1532 |

**CNC(=S)NC(=O)O**

| ion formed | atom | deprotonation enthalpy (kJ/mol) |
| --- | --- | --- |
| CNC(=S)NC(=O)[O-] | O | 1350 |
| C[N-]C(=S)NC(=O)O | N | 1367 |
| CNC(=S)[N-]C(=O)O | N | 1405 |

**COCNC(=S)NCl**

| ion formed | atom | deprotonation enthalpy (kJ/mol) |
| --- | --- | --- |
| COCNC(=S)[N-]Cl | N | 1377 |
| COC[N-]C(=S)NCl | N | 1402 |

**COCNC(N)=S**

| ion formed | atom | deprotonation enthalpy (kJ/mol) |
| --- | --- | --- |
| COCNC([NH-])=S | N | 1439 |
| COC[N-]C(N)=S | N | 1441 |

**CP(C)NC(=S)NCO**

| ion formed | atom | deprotonation enthalpy (kJ/mol) |
| --- | --- | --- |
| CP(C)[N-]C(=S)NCO | N | 1413 |
| CP(C)NC(=S)[N-]CO | N | 1416 |
| CP(C)NC(=S)NC[O-] | O | 1453 |

**CS(=O)(=O)NC(N)=S**

| ion formed | atom | deprotonation enthalpy (kJ/mol) |
| --- | --- | --- |
| CS(=O)(=O)[N-]C(N)=S | N | 1365 |
| CS(=O)(=O)NC([NH-])=S | N | 1396 |
| [CH2-]S(=O)(=O)NC(N)=S | C | 1454 |

**CS(=O)NC(=S)NCO**

| ion formed | atom | deprotonation enthalpy (kJ/mol) |
| --- | --- | --- |
| CS(=O)[N-]C(=S)NCO | N | 1365 |
| CS(=O)NC(=S)[N-]CO | N | 1383 |